Reaction energies (computed, gas phase, 298.15 K, machine-learned potential, ±0.6 kcal/mol)

reaction: ΔH (kcal/mol) | ΔG (kcal/mol)
- O=NOC=CCCl + 1,3-butadiene, C=CC=C -> O=NOC1CC=CCC1CCl: -42.7 | -27.4
- O=NOC=CCCl + bromine, BrBr -> O=NOC(Br)C(Br)CCl: -25.6 | -13.8
- O=NOC=CCCl + hydrogen bromide, Br -> O=NOC(Br)CCCl: -17.5 | -6.4
- O=NOC=CCCl + water, O -> OC=CCCl + O=NO: 1.8 | 1.2
- O=NOC=CCCl + hydrogen chloride, Cl -> O=NOCC(Cl)CCl: -13.1 | -2.1
- O=NOC=CCCl + water, O -> O=NOC=CCO + hydrogen chloride, Cl: 5.6 | 6.1
- O=NOC=CCCl + chlorine, ClCl -> O=NOC=CC(Cl)Cl + hydrogen chloride, Cl: -26.3 | -25.6
- O=NOC=CCCl + water, O -> O=NOC(O)CCCl: -17.1 | -5.5
- COC1CCCOC1 + chlorine, ClCl -> ClCOC1CCCOC1 + hydrogen chloride, Cl: -32.5 | -31.7
- COC1CCCOC1 + chlorine, ClCl -> COC1COCCC1Cl + hydrogen chloride, Cl: -30.3 | -29.2
- CC(=O)N=CC(F)F + chlorine, ClCl -> CC(=O)N=CC(F)(F)Cl + hydrogen chloride, Cl: -27.5 | -26.6
- CC(=O)N=CC(F)F + chlorine, ClCl -> O=C(CCl)N=CC(F)F + hydrogen chloride, Cl: -23.5 | -22.8
- CC(=O)N=CC(F)F + hydrogen, [H][H] -> CC(=O)NCC(F)F: -38.9 | -30.3
- CC(=O)N=CC(F)F + methane, C -> C=NC(C)=O + CC(F)F: 0.9 | -0.7
- CC(=O)N=CC(F)F + methane, C -> ethane, CC + O=CN=CC(F)F: 12.8 | 12.1
- CC(C)(C)CNCC=O + methane, C -> isobutane, CC(C)C + CCNCC=O: 4.8 | 2.7
- CC(C)(C)CNCC=O + hydrogen cyanide, C#N -> CC(C)(C)CNCC(O)C#N: -15.3 | -3.9
- CC(C)(C)CNCC=O + water, O -> CC(C)(C)CNCC(O)O: -10.5 | 1.2
- CC(C)(C)CNCC=O + hydrogen peroxide, OO -> CC(C)(C)CNCC(=O)O + water, O: -89.0 | -87.3
- CC(C)(C)CNCC=O + chlorine, ClCl -> CC(C)(C)C(Cl)NCC=O + hydrogen chloride, Cl: -36.3 | -35.5
- CC(C)(C)CNCC=O + methanol, CO -> COC(O)CNCC(C)(C)C: -15.2 | -2.1
- CC(C)(C)CNCC=O + methane, C -> ethane, CC + CC(C)CNCC=O: 5.1 | 3.6
- CC(C)(C)CNCC=O + hydroxylamine, NO -> CC(C)(C)CNCC=NO + water, O: -12.6 | -11.2
- NCCOC(=O)CCO + methane, C -> CCC(=O)OCCN + methanol, CO: 7.4 | 4.7
- NCCOC(=O)CCO -> NCCOC(=O)CC=O + hydrogen, [H][H]: 20.3 | 11.8
- NCCOC(=O)CCO + methane, C -> CC(=O)OCCN + ethanol, CCO: 4.5 | 1.3
- NCCOC(=O)CCO + water, O -> ethanolamine, NCCO + O=C(O)CCO: 2.7 | 1.6
- NCCOC(=O)CCO + chlorine, ClCl -> NC(Cl)COC(=O)CCO + hydrogen chloride, Cl: -35.0 | -33.9
- NCCOC(=O)CCO -> C=CC(=O)OCCN + water, O: 10.5 | -0.9
- NCCOC(=O)CCO + chlorine, ClCl -> NCCOC(=O)CC(O)Cl + hydrogen chloride, Cl: -34.6 | -32.2
- NN1CC(Br)CC1=O + chlorine, ClCl -> NN1C(=O)CC(Br)C1Cl + hydrogen chloride, Cl: -32.6 | -32.2
- NN1CC(Br)CC1=O + hydrogen chloride, Cl -> NN1CC(Cl)CC1=O + hydrogen bromide, Br: 1.7 | 1.7
- NN1CC(Br)CC1=O + chlorine, ClCl -> NN1CC(Cl)(Br)CC1=O + hydrogen chloride, Cl: -25.9 | -25.4
- NN1CC(Br)CC1=O -> NN1C=CCC1=O + hydrogen bromide, Br: 14.2 | 3.0
- NN1CC(Br)CC1=O + ammonia, N -> NC1CC(=O)N(N)C1 + hydrogen bromide, Br: 3.3 | 3.8
- CNc1cccnc1F + chlorine, ClCl -> CNc1c(Cl)ccnc1F + hydrogen chloride, Cl: -26.3 | -25.9
- CNc1cccnc1F + chlorine, ClCl -> Fc1ncccc1NCCl + hydrogen chloride, Cl: -31.5 | -30.8
- CNc1cccnc1F + nitric acid, O[N+](=O)[O-] -> CNc1ccc([N+](=O)[O-])nc1F + water, O: -29.4 | -28.3
- CNc1cccnc1F + nitric acid, O[N+](=O)[O-] -> CNc1cc([N+](=O)[O-])cnc1F + water, O: -28.9 | -27.6
- CNc1cccnc1F + chlorine, ClCl -> CNc1ccc(Cl)nc1F + hydrogen chloride, Cl: -29.4 | -28.9
- Brc1nnc[nH]1 + nitric acid, O[N+](=O)[O-] -> O=[N+]([O-])c1nnc(Br)[nH]1 + water, O: -21.3 | -20.1
- Brc1nnc[nH]1 + chlorine, ClCl -> Clc1nnc(Br)[nH]1 + hydrogen chloride, Cl: -25.6 | -25.1
- Brc1nnc[nH]1 + hydrogen chloride, Cl -> Clc1nnc[nH]1 + hydrogen bromide, Br: 0.9 | 0.9
- CC#CCC(=O)CCO + chlorine, ClCl -> O=C(CC#CCCl)CCO + hydrogen chloride, Cl: -23.7 | -22.7
- CC#CCC(=O)CCO + methane, C -> C#CCC(=O)CCO + ethane, CC: 7.3 | 7.4
- CC#CCC(=O)CCO + methanol, CO -> CC#CCC(O)(CCO)OC: -8.1 | 5.5
- CC#CCC(=O)CCO + hydroxylamine, NO -> CC#CCC(CCO)=NO + water, O: -9.5 | -7.7
- CC#CCC(=O)CCO + hydrogen, [H][H] -> CC#CCC(O)CCO: -16.0 | -6.9
- CC#CCC(=O)CCO + chlorine, ClCl -> CC#CCC(=O)C(Cl)CO + hydrogen chloride, Cl: -26.3 | -25.3
- CC#CCC(=O)CCO + methylamine, CN -> CC#CCC(CCO)=NC + water, O: -1.1 | 0.5
- CC#CCC(=O)CCO + water, O -> CC#CCC(O)(O)CCO: -6.7 | 5.4
- CC(=O)C(O)P(C)C + methylamine, CN -> CN=C(C)C(O)P(C)C + water, O: -1.7 | -0.5
- CC(=O)C(O)P(C)C + water, O -> CP(C)C(O)C(C)(O)O: -3.6 | 8.9
- CC(=O)C(O)P(C)C + chlorine, ClCl -> CP(C)C(O)C(=O)CCl + hydrogen chloride, Cl: -23.9 | -22.9
- CC(=O)C(O)P(C)C -> CC(=O)C(=O)P(C)C + hydrogen, [H][H]: 22.1 | 12.8
- CC(=O)C(O)P(C)C + hydroxylamine, NO -> CC(=NO)C(O)P(C)C + water, O: -9.0 | -7.4
- CC(=O)C(O)P(C)C + chlorine, ClCl -> CC(=O)C(O)(Cl)P(C)C + hydrogen chloride, Cl: -31.0 | -30.1
- CC(=O)C(O)P(C)C + methanol, CO -> COC(C)(O)C(O)P(C)C: -4.8 | 9.1
- CC(=O)C(O)P(C)C + hydrogen cyanide, C#N -> CP(C)C(O)C(C)(O)C#N: -7.7 | 4.3
- CSC1CCCNCC1 + hydrogen peroxide, OO -> CS(=O)C1CCCNCC1 + water, O: -54.0 | -51.9
- CSC1CCCNCC1 + chlorine, ClCl -> CSC1CCNCC(Cl)C1 + hydrogen chloride, Cl: -33.3 | -32.5
- CSC1CCCNCC1 + chlorine, ClCl -> CSC1CCNCCC1Cl + hydrogen chloride, Cl: -30.7 | -29.7
- NCC(=O)NCF + water, O -> glycine, NCC(=O)O + NCF: 2.6 | 1.2
- NCC(=O)NCF + chlorine, ClCl -> NCC(=O)NC(F)Cl + hydrogen chloride, Cl: -29.4 | -28.9
- NCC(=O)NCF + methane, C -> CC(=O)NCF + methylamine, CN: 6.4 | 3.7
- NCC(=O)NCF + methane, C -> ethylamine, CCN + O=CNCF: 11.2 | 9.2
- NCC(=O)NCF + chlorine, ClCl -> NC(Cl)C(=O)NCF + hydrogen chloride, Cl: -30.2 | -29.7